# Computed electron affinities of radicals (gas phase, 298.15 K, machine-learned potential, ±2 kJ/mol)

| radical | anion | electron affinity (kJ/mol) |
| --- | --- | --- |
| O=C[C](O)C(O)C1CO1 | O=C[C-](O)C(O)C1CO1 | 181 |
| CCC1CC(C(=O)O)CC[C]1S(C)(=O)=O | CCC1CC(C(=O)O)CC[C-]1S(C)(=O)=O | 192 |
| CC(=O)[N]N1CCOC(C2CC2)C1 | CC(=O)[N-]N1CCOC(C2CC2)C1 | 194 |
| CCC1C[C](C(=O)O)CCC1S(C)(=O)=O | CCC1C[C-](C(=O)O)CCC1S(C)(=O)=O | 197 |
| CC(=O)N[CH]C(=O)Nc1cccc(Cl)c1 | CC(=O)N[CH-]C(=O)Nc1cccc(Cl)c1 | 202 |
| CP(C)C=CC[S] | CP(C)C=CC[S-] | 220 |
| [CH2]C(=O)NCC(=O)Nc1cccc(Cl)c1 | [CH2-]C(=O)NCC(=O)Nc1cccc(Cl)c1 | 235 |
| CC(C)CC([O])CC(F)(F)F | CC(C)CC([O-])CC(F)(F)F | 240 |
| [O]Cc1cnc(C(F)(F)F)cn1 | [O-]Cc1cnc(C(F)(F)F)cn1 | 263 |
| [C]#CCCOCP(C)C | [C-]#CCCOCP(C)C | 293 |
| [O]C(C=O)C(O)C1CO1 | O=CC([O-])C(O)C1CO1 | 294 |
| [O]C(C(O)C=O)C1CO1 | O=CC(O)C([O-])C1CO1 | 306 |
| CC(=O)NCC(=O)[N]c1cccc(Cl)c1 | CC(=O)NCC(=O)[N-]c1cccc(Cl)c1 | 327 |
| CCCOC(=O)[N]C[N+](=O)[O-] | CCCOC(=O)[N-]C[N+](=O)[O-] | 340 |
| [O]B(O)COP(=O)(O)OP(=O)(O)O | O=P(O)(O)OP(=O)(O)OCB([O-])O | 341 |
| CC(=O)[N]CC(=O)Nc1cccc(Cl)c1 | CC(=O)[N-]CC(=O)Nc1cccc(Cl)c1 | 350 |
| CCC1CC(C([O])=O)CCC1S(C)(=O)=O | CCC1CC(C(=O)[O-])CCC1S(C)(=O)=O | 376 |
| NCCC1=NN=C([N+](=O)[O-])[N]1 | NCCc1nnc([N+](=O)[O-])[n-]1 | 425 |
| [O]P(=O)(O)OP(=O)(O)OCB(O)O | O=P([O-])(O)OP(=O)(O)OCB(O)O | 512 |
| [O]P(=O)(OCB(O)O)OP(=O)(O)O | O=P(O)(O)OP(=O)([O-])OCB(O)O | 549 |